## Bond dissociation enthalpies (calculated, gas phase, 298.15 K, some bonds left out, from a machine-learned potential, ±2 kJ/mol)

### CC(=O)c1cccc2ccc(C(N)=O)cc12

| bond | radicals formed | bond dissociation enthalpy (kJ/mol) |
| --- | --- | --- |
| C-H | CC(=O)c1cccc2c[c]c(C(N)=O)cc12 + [H] | 474 |
| C-H | CC(=O)c1cc[c]c2ccc(C(N)=O)cc12 + [H] | 474 |
| C-H | CC(=O)c1c[c]cc2ccc(C(N)=O)cc12 + [H] | 473 |
| C-H | CC(=O)c1cccc2[c]cc(C(N)=O)cc12 + [H] | 473 |
| N-H | CC(=O)c1cccc2ccc(C([NH])=O)cc12 + [H] | 467 |
| C-H | CC(=O)c1[c]ccc2ccc(C(N)=O)cc12 + [H] | 465 |
| C-H | CC(=O)c1cccc2ccc(C(N)=O)[c]c12 + [H] | 454 |
| C-C | CC(=O)c1cccc2cc[c]cc12 + N[C]=O | 426 |
| C-N | CC(=O)c1cccc2ccc([C]=O)cc12 + [NH2] | 415 |
| C-C | C[C]=O + NC(=O)c1ccc2ccc[c]c2c1 | 403 |
| C-H | [CH2]C(=O)c1cccc2ccc(C(N)=O)cc12 + [H] | 401 |
| C-C | [CH3] + NC(=O)c1ccc2cccc([C]=O)c2c1 | 347 |

### Cc1ccc(N(C)C)c([N+](=O)[O-])c1

| bond | radicals formed | bond dissociation enthalpy (kJ/mol) |
| --- | --- | --- |
| C-H | Cc1[c]c([N+](=O)[O-])c(N(C)C)cc1 + [H] | 479 |
| C-H | Cc1[c]cc(N(C)C)c([N+](=O)[O-])c1 + [H] | 469 |
| C-H | Cc1c[c]c(N(C)C)c([N+](=O)[O-])c1 + [H] | 469 |
| C-C | [CH3] + CN(C)c1cc[c]cc1[N+](=O)[O-] | 439 |
| C-N | Cc1cc[c]c([N+](=O)[O-])c1 + C[N]C | 385 |
| C-H | [CH2]N(C)c1ccc(C)cc1[N+](=O)[O-] + [H] | 381 |
| C-H | [CH2]c1ccc(N(C)C)c([N+](=O)[O-])c1 + [H] | 371 |
| C-N | C[N]c1ccc(C)cc1[N+](=O)[O-] + [CH3] | 293 |
| C-N | Cc1c[c]c(N(C)C)cc1 + O=[N+][O-] | 282 |

### NC(=O)c1cc(CC(=O)O)n[nH]1

| bond | radicals formed | bond dissociation enthalpy (kJ/mol) |
| --- | --- | --- |
| C-H | NC(=O)c1[c]c(CC(=O)O)n[nH]1 + [H] | 504 |
| N-H | [NH]C(=O)c1cc(CC(=O)O)n[nH]1 + [H] | 472 |
| C-C | N[C]=O + O=C(O)Cc1c[c][nH]n1 | 461 |
| O-H | NC(=O)c1cc(CC([O])=O)n[nH]1 + [H] | 459 |
| C-O | NC(=O)c1cc(C[C]=O)n[nH]1 + [OH] | 458 |
| N-H | NC(=O)C1=CC(CC(=O)O)=N[N]1 + [H] | 446 |
| C-C | NC(=O)c1c[c]n[nH]1 + [CH2]C(=O)O | 440 |
| C-N | [NH2] + O=[C]c1cc(CC(=O)O)n[nH]1 | 425 |
| C-H | NC(=O)c1cc([CH]C(=O)O)n[nH]1 + [H] | 354 |
| C-C | [CH2]c1cc(C(N)=O)[nH]n1 + O=[C]O | 346 |

### O=C(O)CC1OC1c1ccncc1

| bond | radicals formed | bond dissociation enthalpy (kJ/mol) |
| --- | --- | --- |
| C-H | O=C(O)CC1OC1c1[c]cncc1 + [H] | 476 |
| O-H | [O]C(=O)CC1OC1c1ccncc1 + [H] | 463 |
| C-O | O=[C]CC1OC1c1ccncc1 + [OH] | 460 |
| C-C | O=C(O)CC1[CH]O1 + [c]1ccncc1 | 457 |
| C-H | O=C(O)CC1OC1c1c[c]ncc1 + [H] | 449 |
| C-H | O=C(O)C[C]1OC1c1ccncc1 + [H] | 433 |
| C-H | O=C(O)CC1O[C]1c1ccncc1 + [H] | 404 |
| C-H | O=C(O)[CH]C1OC1c1ccncc1 + [H] | 388 |
| C-C | [CH2]C(=O)O + [CH]1OC1c1ccncc1 | 385 |
| C-C | O=[C]O + [CH2]C1OC1c1ccncc1 | 374 |

### Cc1ccc(-c2ccc(C(F)(F)F)s2)cc1

| bond | radicals formed | bond dissociation enthalpy (kJ/mol) |
| --- | --- | --- |
| C-C | Cc1cc[c]cc1 + FC(F)(F)c1cc[c]s1 | 520 |
| C-H | Cc1ccc(-c2c[c]c(C(F)(F)F)s2)cc1 + [H] | 489 |
| C-H | Cc1ccc(-c2[c]cc(C(F)(F)F)s2)cc1 + [H] | 485 |
| C-F | Cc1ccc(-c2ccc([C](F)F)s2)cc1 + [F] | 484 |
| C-C | Cc1ccc(-c2cc[c]s2)cc1 + F[C](F)F | 475 |
| C-H | Cc1[c]cc(-c2ccc(C(F)(F)F)s2)cc1 + [H] | 472 |
| C-H | Cc1c[c]c(-c2ccc(C(F)(F)F)s2)cc1 + [H] | 471 |
| C-C | [CH3] + FC(F)(F)c1ccc(-c2cc[c]cc2)s1 | 435 |
| C-H | [CH2]c1ccc(-c2ccc(C(F)(F)F)s2)cc1 + [H] | 370 |

### ClN1CCC(Cc2ccccc2)C1

| bond | radicals formed | bond dissociation enthalpy (kJ/mol) |
| --- | --- | --- |
| C-H | ClN1CCC(Cc2cc[c]cc2)C1 + [H] | 473 |
| C-H | ClN1CCC(Cc2c[c]ccc2)C1 + [H] | 471 |
| C-H | ClN1CCC(Cc2[c]cccc2)C1 + [H] | 470 |
| C-C | [CH2]C1CCN(Cl)C1 + [c]1ccccc1 | 433 |
| C-H | ClN1C[CH]C(Cc2ccccc2)C1 + [H] | 411 |
| C-H | ClN1CC[C](Cc2ccccc2)C1 + [H] | 403 |
| C-H | ClN1CCC([CH]c2ccccc2)C1 + [H] | 371 |
| C-C | ClN1C[CH]CC1 + [CH2]c1ccccc1 | 317 |
| Cl-N | [Cl] + c1ccc(CC2CC[N]C2)cc1 | 233 |